Computed conformers (gas phase, atoms numbered as in the SMILES, hydrogens last, from a machine-learned potential, ±0.4 kJ/mol)

NCCO/C=C/S

conformer	shape	ΔE (kJ/mol)
1	H8-N1-C2-C3 -180°; N1-C2-C3-O4 65°; C2-C3-O4-C5 -179°; C3-O4-C5-C6 0°; C5-C6-S7-H16 3°	0.0
2	H8-N1-C2-C3 -56°; N1-C2-C3-O4 61°; C2-C3-O4-C5 -178°; C3-O4-C5-C6 -1°; C5-C6-S7-H16 1°	0.7
3	H8-N1-C2-C3 167°; N1-C2-C3-O4 178°; C2-C3-O4-C5 -180°; C3-O4-C5-C6 0°; C5-C6-S7-H16 1°	5.0
4	H8-N1-C2-C3 60°; N1-C2-C3-O4 -180°; C2-C3-O4-C5 -180°; C3-O4-C5-C6 0°; C5-C6-S7-H16 0°	5.1
5	H8-N1-C2-C3 176°; N1-C2-C3-O4 -63°; C2-C3-O4-C5 -81°; C3-O4-C5-C6 -2°; C5-C6-S7-H16 3°	6.8

NCCO/C=C\S

conformer	shape	ΔE (kJ/mol)
1	H8-N1-C2-C3 180°; N1-C2-C3-O4 -61°; C2-C3-O4-C5 -74°; C3-O4-C5-C6 156°; C5-C6-S7-H16 6°	0.0
2	H8-N1-C2-C3 -62°; N1-C2-C3-O4 65°; C2-C3-O4-C5 -170°; C3-O4-C5-C6 -164°; C5-C6-S7-H16 2°	0.1
3	H8-N1-C2-C3 -69°; N1-C2-C3-O4 65°; C2-C3-O4-C5 -92°; C3-O4-C5-C6 166°; C5-C6-S7-H16 4°	1.1
4	H8-N1-C2-C3 64°; N1-C2-C3-O4 62°; C2-C3-O4-C5 -173°; C3-O4-C5-C6 -167°; C5-C6-S7-H16 2°	1.3
5	H8-N1-C2-C3 58°; N1-C2-C3-O4 -56°; C2-C3-O4-C5 -71°; C3-O4-C5-C6 154°; C5-C6-S7-H16 6°	1.5

CC(=O)N/C=C\CC1CC1

conformer	shape	ΔE (kJ/mol)
1	C1-C2-N4-C5 -177°; C2-N4-C5-C6 -178°; C5-C6-C7-C8 -91°; C6-C7-C8-C9 -35°	0.0
2	C1-C2-N4-C5 -179°; C2-N4-C5-C6 177°; C5-C6-C7-C8 91°; C6-C7-C8-C9 35°	0.0
3	C1-C2-N4-C5 -179°; C2-N4-C5-C6 178°; C5-C6-C7-C8 46°; C6-C7-C8-C9 -174°	1.2
4	C1-C2-N4-C5 -177°; C2-N4-C5-C6 -180°; C5-C6-C7-C8 -109°; C6-C7-C8-C9 -155°	1.6
5	C1-C2-N4-C5 -1°; C2-N4-C5-C6 179°; C5-C6-C7-C8 108°; C6-C7-C8-C9 85°	6.5

C#C[C@H](N)C(=O)OCC(N)=O

conformer	shape	ΔE (kJ/mol)
1	C2-C3-N4-H14 -64°; C2-C3-C5-O6 114°; C3-C5-O7-C8 173°; C5-O7-C8-C9 -94°; O7-C8-C9-N10 -2°	0.0
2	C2-C3-N4-H14 47°; C2-C3-C5-O6 92°; C3-C5-O7-C8 180°; C5-O7-C8-C9 -87°; O7-C8-C9-N10 60°; hydrogen bond N10-H···O6 2.10 Å	5.9
3	C2-C3-N4-H14 -63°; C2-C3-C5-O6 -111°; C3-C5-O7-C8 -174°; C5-O7-C8-C9 101°; O7-C8-C9-N10 -3°	6.3

N#C[C@]1(Br)C[C@@H](CNc2nnno2)[C@]1(NO)C(=O)Oc1nnsn1

conformer	shape	ΔE (kJ/mol)
1	C5-C6-C7-N8 162°; C6-C7-N8-C9 -107°; C7-N8-C9-N10 -7°; C6-C14-N15-O16 49°; C14-N15-O16-H32 -122°; hydrogen bond O16-H···N10 1.91 Å	0.0
2	C5-C6-C7-N8 -170°; C6-C7-N8-C9 -87°; C7-N8-C9-N10 -12°; C6-C14-N15-O16 43°; C14-N15-O16-H32 116°; hydrogen bond N15-H···N10 2.09 Å	11.3
3	C5-C6-C7-N8 50°; C6-C7-N8-C9 -98°; C7-N8-C9-N10 10°; C6-C14-N15-O16 -69°; C14-N15-O16-H32 -121°; hydrogen bond N8-H···O16 2.19 Å	12.1
4	C5-C6-C7-N8 46°; C6-C7-N8-C9 172°; C7-N8-C9-N10 -156°; C6-C14-N15-O16 -89°; C14-N15-O16-H32 135°	14.6
5	C5-C6-C7-N8 48°; C6-C7-N8-C9 -153°; C7-N8-C9-N10 176°; C6-C14-N15-O16 -88°; C14-N15-O16-H32 121°	18.6

O/C=C/c1ccncc1

conformer	shape	ΔE (kJ/mol)
1	H10-O1-C2-C3 -1°; C2-C3-C4-C5 170°	0.0
2	H10-O1-C2-C3 -178°; C2-C3-C4-C5 13°	4.1